**Conformers, computed (gas phase, atoms numbered as in the SMILES, hydrogens last, from a machine-learned potential, ±0.1 kcal/mol)**

CN(c1ncns1)S(=O)(=O)C1(C=O)CCC1

conformer: shape, energy above the lowest (kcal/mol)
- 1: C1-N2-C3-N4 2°; C1-N2-S8-O9 40°; N2-S8-C11-C12 74°; S8-C11-C12-O13 -127°, 0.00
- 2: C1-N2-C3-N4 2°; C1-N2-S8-O9 167°; N2-S8-C11-C12 -64°; S8-C11-C12-O13 122°, 0.19
- 3: C1-N2-C3-N4 -8°; C1-N2-S8-O9 -158°; N2-S8-C11-C12 177°; S8-C11-C12-O13 -139°, 1.97

CC(=O)N[C@H]1CC[C@H](c2cccs2)C1

- 1: C1-C2-N4-C5 -178°; C2-N4-C5-C6 -66°; C7-C8-C9-C10 124°, 0.00
- 2: C1-C2-N4-C5 178°; C2-N4-C5-C6 163°; C7-C8-C9-C10 -104°, 0.49
- 3: C1-C2-N4-C5 -180°; C2-N4-C5-C6 83°; C7-C8-C9-C10 116°, 0.68
- 4: C1-C2-N4-C5 179°; C2-N4-C5-C6 -65°; C7-C8-C9-C10 -58°, 0.80
- 5: C1-C2-N4-C5 -176°; C2-N4-C5-C6 80°; C7-C8-C9-C10 125°, 0.80

CC(=O)N[C@H]1CC[C@@H](c2cccs2)C1

- 1: C1-C2-N4-C5 179°; C2-N4-C5-C6 75°; C7-C8-C9-C10 -134°, 0.00
- 2: C1-C2-N4-C5 178°; C2-N4-C5-C6 156°; C7-C8-C9-C10 -112°, 0.58
- 3: C1-C2-N4-C5 -178°; C2-N4-C5-C6 85°; C7-C8-C9-C10 -123°, 0.83
- 4: C1-C2-N4-C5 -176°; C2-N4-C5-C6 -57°; C7-C8-C9-C10 -122°, 0.86
- 5: C1-C2-N4-C5 -178°; C2-N4-C5-C6 -57°; C7-C8-C9-C10 55°, 0.92

Oc1ccc(/C=N/c2[nH]nnc2OC(F)(F)F)s1

- 1: H19-O1-C2-C3 0°; C4-C5-C6-N7 -179°; C6-N7-C8-N9 -169°; N11-C12-O13-C14 -86°; C12-O13-C14-F15 62°, 0.00
- 2: H19-O1-C2-C3 -180°; C4-C5-C6-N7 -180°; C6-N7-C8-N9 -171°; N11-C12-O13-C14 -86°; C12-O13-C14-F15 -179°, 0.15
- 3: H19-O1-C2-C3 -1°; C4-C5-C6-N7 180°; C6-N7-C8-N9 -174°; N11-C12-O13-C14 -38°; C12-O13-C14-F15 74°, 0.39
- 4: H19-O1-C2-C3 0°; C4-C5-C6-N7 -180°; C6-N7-C8-N9 -177°; N11-C12-O13-C14 -24°; C12-O13-C14-F15 -52°, 0.42
- 5: H19-O1-C2-C3 -179°; C4-C5-C6-N7 -180°; C6-N7-C8-N9 -177°; N11-C12-O13-C14 -26°; C12-O13-C14-F15 -52°, 0.58

O=C(/C=C\CO)CCO

- 1: O1-C2-C3-C4 -15°; C3-C4-C5-O6 69°; C4-C5-O6-H14 -71°; O1-C2-C7-C8 -1°; C2-C7-C8-O9 64°; hydrogen bond O6-H···O1 1.98 Å; hydrogen bond O9-H···O1 2.20 Å, 0.00
- 2: O1-C2-C3-C4 17°; C3-C4-C5-O6 -70°; C4-C5-O6-H14 71°; O1-C2-C7-C8 -4°; C2-C7-C8-O9 64°; hydrogen bond O6-H···O1 1.98 Å; hydrogen bond O9-H···O1 2.18 Å, 0.10
- 3: O1-C2-C3-C4 0°; C3-C4-C5-O6 180°; C4-C5-O6-H14 179°; O1-C2-C7-C8 2°; C2-C7-C8-O9 -63°; hydrogen bond O9-H···O1 2.16 Å, 0.64
- 4: O1-C2-C3-C4 8°; C3-C4-C5-O6 169°; C4-C5-O6-H14 -77°; O1-C2-C7-C8 -3°; C2-C7-C8-O9 63°; hydrogen bond O9-H···O1 2.16 Å, 1.43
- 5: O1-C2-C3-C4 17°; C3-C4-C5-O6 -69°; C4-C5-O6-H14 71°; O1-C2-C7-C8 0°; C2-C7-C8-O9 -180°; hydrogen bond O6-H···O1 1.96 Å, 2.23

CC(C)c1ccc(S(C)(=O)=O)o1

- 1: C1-C2-C4-C5 -6°; C6-C7-S8-C9 -113°, 0.00
- 2: C1-C2-C4-C5 -116°; C6-C7-S8-C9 113°, 0.20